**Conformers, computed (gas phase, atoms numbered as in the SMILES, hydrogens last, ±0.4 kJ/mol)**

CCC[C@]1(NC(=O)c2ncon2)C[C@H]([C@H](CC)CO)CCCN1:

conformer: shape | energy above the lowest (kJ/mol)
1: C1-C2-C3-C4 175°; C2-C3-C4-N5 175°; C3-C4-N5-C6 71°; C4-N5-C6-O7 -1°; N5-C6-C8-N9 176°; hydrogen bond N23-H···O7 2.23 Å | 0.00
2: C1-C2-C3-C4 172°; C2-C3-C4-N5 174°; C3-C4-N5-C6 70°; C4-N5-C6-O7 1°; N5-C6-C8-N9 3°; hydrogen bond N5-H···N9 2.24 Å; hydrogen bond N23-H···O7 2.14 Å | 3.10
3: C1-C2-C3-C4 -179°; C2-C3-C4-N5 59°; C3-C4-N5-C6 67°; C4-N5-C6-O7 -3°; N5-C6-C8-N9 -3°; hydrogen bond N23-H···O7 2.19 Å | 6.23
4: C1-C2-C3-C4 175°; C2-C3-C4-N5 179°; C3-C4-N5-C6 65°; C4-N5-C6-O7 -3°; N5-C6-C8-N9 179° | 7.41
5: C1-C2-C3-C4 -174°; C2-C3-C4-N5 59°; C3-C4-N5-C6 69°; C4-N5-C6-O7 -5°; N5-C6-C8-N9 178° | 7.61

CCC[C@]1(NC(=O)c2ncon2)C[C@@H]([C@H](CC)CO)CCCN1:

1: C1-C2-C3-C4 175°; C2-C3-C4-N5 45°; C3-C4-N5-C6 64°; C4-N5-C6-O7 -1°; N5-C6-C8-N9 -1°; hydrogen bond N23-H···O7 2.29 Å | 0.00
2: C1-C2-C3-C4 174°; C2-C3-C4-N5 46°; C3-C4-N5-C6 65°; C4-N5-C6-O7 -1°; N5-C6-C8-N9 1°; hydrogen bond N23-H···O7 2.27 Å | 2.13
3: C1-C2-C3-C4 -65°; C2-C3-C4-N5 65°; C3-C4-N5-C6 64°; C4-N5-C6-O7 1°; N5-C6-C8-N9 -177°; hydrogen bond N23-H···O7 2.25 Å | 10.33
4: C1-C2-C3-C4 174°; C2-C3-C4-N5 44°; C3-C4-N5-C6 64°; C4-N5-C6-O7 -5°; N5-C6-C8-N9 176° | 15.34
5: C1-C2-C3-C4 73°; C2-C3-C4-N5 173°; C3-C4-N5-C6 -68°; C4-N5-C6-O7 -1°; N5-C6-C8-N9 -179° | 16.12